## Acidities of CC(C)(C)c1cccc(NCC(=O)O)c1 (calculated, gas phase, 298.15 K, ±0.6 kcal/mol)

| ion formed | atom | deprotonation enthalpy (kcal/mol) |
| --- | --- | --- |
| CC(C)(C)c1cccc(NCC(=O)[O-])c1 | O | 333.0 |
| CC(C)(C)c1cccc([N-]CC(=O)O)c1 | N | 343.9 |
| CC(C)(C)c1cccc(N[CH-]C(=O)O)c1 | C | 358.9 |